**Bond dissociation enthalpies, computed (gas phase, 298.15 K, from a machine-learned potential, ±0.5 kcal/mol)**

O=[N+]([O-])C1CCC(c2ccco2)C1

{"bond": "C-H", "radicals_formed": "O=[N+]([O-])C1CCC(c2[c]cco2)C1 + [H] (hydrogen atom)", "bond_dissociation_enthalpy_kcal_per_mol": 120.1}
{"bond": "C-H", "radicals_formed": "O=[N+]([O-])C1CCC(c2c[c]co2)C1 + [H] (hydrogen atom)", "bond_dissociation_enthalpy_kcal_per_mol": 119.8}
{"bond": "C-H", "radicals_formed": "O=[N+]([O-])C1CCC(c2cc[c]o2)C1 + [H] (hydrogen atom)", "bond_dissociation_enthalpy_kcal_per_mol": 119.8}
{"bond": "C-C", "radicals_formed": "O=[N+]([O-])C1C[CH]CC1 + [c]1ccco1", "bond_dissociation_enthalpy_kcal_per_mol": 110.1}
{"bond": "C-H", "radicals_formed": "O=[N+]([O-])C1[CH]C(c2ccco2)CC1 + [H] (hydrogen atom)", "bond_dissociation_enthalpy_kcal_per_mol": 98.6}
{"bond": "C-H", "radicals_formed": "O=[N+]([O-])C1C[CH]C(c2ccco2)C1 + [H] (hydrogen atom)", "bond_dissociation_enthalpy_kcal_per_mol": 97.8}
{"bond": "C-H", "radicals_formed": "O=[N+]([O-])C1[CH]CC(c2ccco2)C1 + [H] (hydrogen atom)", "bond_dissociation_enthalpy_kcal_per_mol": 96.9}
{"bond": "C-H", "radicals_formed": "O=[N+]([O-])[C]1CCC(c2ccco2)C1 + [H] (hydrogen atom)", "bond_dissociation_enthalpy_kcal_per_mol": 92.8}
{"bond": "C-H", "radicals_formed": "O=[N+]([O-])C1CC[C](c2ccco2)C1 + [H] (hydrogen atom)", "bond_dissociation_enthalpy_kcal_per_mol": 82.8}
{"bond": "C-N", "radicals_formed": "O=[N+][O-] + [CH]1CCC(c2ccco2)C1", "bond_dissociation_enthalpy_kcal_per_mol": 60.8}

O=[N+]([O-])C1CCCC1 (nitrocyclopentane)

{"bond": "C-H", "radicals_formed": "O=[N+]([O-])C1C[CH]CC1 + [H] (hydrogen atom)", "bond_dissociation_enthalpy_kcal_per_mol": 97.5}
{"bond": "C-H", "radicals_formed": "O=[N+]([O-])C1[CH]CCC1 + [H] (hydrogen atom)", "bond_dissociation_enthalpy_kcal_per_mol": 96.9}
{"bond": "C-H", "radicals_formed": "O=[N+]([O-])[C]1CCCC1 + [H] (hydrogen atom)", "bond_dissociation_enthalpy_kcal_per_mol": 91.8}
{"bond": "C-N", "radicals_formed": "O=[N+][O-] + [CH]1CCCC1", "bond_dissociation_enthalpy_kcal_per_mol": 60.7}

O=[N+]([O-])c1ccc(C2CCCC2)cc1 ((4-nitrophenyl)cyclopentane)

{"bond": "C-H", "radicals_formed": "O=[N+]([O-])c1[c]cc(C2CCCC2)cc1 + [H] (hydrogen atom)", "bond_dissociation_enthalpy_kcal_per_mol": 115.3}
{"bond": "C-H", "radicals_formed": "O=[N+]([O-])c1c[c]c(C2CCCC2)cc1 + [H] (hydrogen atom)", "bond_dissociation_enthalpy_kcal_per_mol": 112.6}
{"bond": "C-C", "radicals_formed": "O=[N+]([O-])c1cc[c]cc1 + [CH]1CCCC1", "bond_dissociation_enthalpy_kcal_per_mol": 100.5}
{"bond": "C-H", "radicals_formed": "O=[N+]([O-])c1ccc(C2C[CH]CC2)cc1 + [H] (hydrogen atom)", "bond_dissociation_enthalpy_kcal_per_mol": 96.2}
{"bond": "C-H", "radicals_formed": "O=[N+]([O-])c1ccc(C2[CH]CCC2)cc1 + [H] (hydrogen atom)", "bond_dissociation_enthalpy_kcal_per_mol": 96.1}
{"bond": "C-H", "radicals_formed": "O=[N+]([O-])c1ccc([C]2CCCC2)cc1 + [H] (hydrogen atom)", "bond_dissociation_enthalpy_kcal_per_mol": 81.7}
{"bond": "C-N", "radicals_formed": "O=[N+][O-] + [c]1ccc(C2CCCC2)cc1", "bond_dissociation_enthalpy_kcal_per_mol": 74.6}

OB(O)C1CCC(C2CCC2)C1

{"bond": "B-O", "radicals_formed": "[OH] (hydroxyl radical) + O[B]C1CCC(C2CCC2)C1", "bond_dissociation_enthalpy_kcal_per_mol": 148.4}
{"bond": "O-H", "radicals_formed": "[O]B(O)C1CCC(C2CCC2)C1 + [H] (hydrogen atom)", "bond_dissociation_enthalpy_kcal_per_mol": 112.3}
{"bond": "C-H", "radicals_formed": "OB(O)C1CCC(C2[CH]CC2)C1 + [H] (hydrogen atom)", "bond_dissociation_enthalpy_kcal_per_mol": 100.2}
{"bond": "C-H", "radicals_formed": "OB(O)C1CCC(C2C[CH]C2)C1 + [H] (hydrogen atom)", "bond_dissociation_enthalpy_kcal_per_mol": 99.9}
{"bond": "C-H", "radicals_formed": "OB(O)C1CCC([C]2CCC2)C1 + [H] (hydrogen atom)", "bond_dissociation_enthalpy_kcal_per_mol": 98.5}
{"bond": "C-B", "radicals_formed": "O[B]O + [CH]1CCC(C2CCC2)C1", "bond_dissociation_enthalpy_kcal_per_mol": 97.2}
{"bond": "C-H", "radicals_formed": "OB(O)C1C[CH]C(C2CCC2)C1 + [H] (hydrogen atom)", "bond_dissociation_enthalpy_kcal_per_mol": 96.9}
{"bond": "C-H", "radicals_formed": "OB(O)C1[CH]CC(C2CCC2)C1 + [H] (hydrogen atom)", "bond_dissociation_enthalpy_kcal_per_mol": 96.6}
{"bond": "C-H", "radicals_formed": "OB(O)C1[CH]C(C2CCC2)CC1 + [H] (hydrogen atom)", "bond_dissociation_enthalpy_kcal_per_mol": 95.9}
{"bond": "C-H", "radicals_formed": "OB(O)C1CC[C](C2CCC2)C1 + [H] (hydrogen atom)", "bond_dissociation_enthalpy_kcal_per_mol": 94.5}
{"bond": "C-H", "radicals_formed": "OB(O)[C]1CCC(C2CCC2)C1 + [H] (hydrogen atom)", "bond_dissociation_enthalpy_kcal_per_mol": 87.4}
{"bond": "C-C", "radicals_formed": "OB(O)C1C[CH]CC1 + [CH]1CCC1", "bond_dissociation_enthalpy_kcal_per_mol": 86.9}

OB(O)C1CCC(F)C1

{"bond": "B-O", "radicals_formed": "[OH] (hydroxyl radical) + O[B]C1CCC(F)C1", "bond_dissociation_enthalpy_kcal_per_mol": 150.8}
{"bond": "O-H", "radicals_formed": "[O]B(O)C1CCC(F)C1 + [H] (hydrogen atom)", "bond_dissociation_enthalpy_kcal_per_mol": 115.6}
{"bond": "C-F", "radicals_formed": "OB(O)C1C[CH]CC1 + [F] (fluorine atom)", "bond_dissociation_enthalpy_kcal_per_mol": 114.9}
{"bond": "C-H", "radicals_formed": "OB(O)C1CC[C](F)C1 + [H] (hydrogen atom)", "bond_dissociation_enthalpy_kcal_per_mol": 103.1}
{"bond": "C-H", "radicals_formed": "OB(O)C1C[CH]C(F)C1 + [H] (hydrogen atom)", "bond_dissociation_enthalpy_kcal_per_mol": 100.9}
{"bond": "C-B", "radicals_formed": "O[B]O + FC1C[CH]CC1", "bond_dissociation_enthalpy_kcal_per_mol": 100.1}
{"bond": "C-H", "radicals_formed": "OB(O)C1[CH]CC(F)C1 + [H] (hydrogen atom)", "bond_dissociation_enthalpy_kcal_per_mol": 99.1}
{"bond": "C-H", "radicals_formed": "OB(O)C1[CH]C(F)CC1 + [H] (hydrogen atom)", "bond_dissociation_enthalpy_kcal_per_mol": 97.9}
{"bond": "C-H", "radicals_formed": "OB(O)[C]1CCC(F)C1 + [H] (hydrogen atom)", "bond_dissociation_enthalpy_kcal_per_mol": 91.9}

OB(O)C1CCCC1 (dihydroxyborylcyclopentane)

{"bond": "B-O", "radicals_formed": "[OH] (hydroxyl radical) + O[B]C1CCCC1", "bond_dissociation_enthalpy_kcal_per_mol": 148.2}
{"bond": "O-H", "radicals_formed": "[O]B(O)C1CCCC1 + [H] (hydrogen atom)", "bond_dissociation_enthalpy_kcal_per_mol": 112.8}
{"bond": "C-B", "radicals_formed": "O[B]O + [CH]1CCCC1", "bond_dissociation_enthalpy_kcal_per_mol": 97.2}
{"bond": "C-H", "radicals_formed": "OB(O)C1C[CH]CC1 + [H] (hydrogen atom)", "bond_dissociation_enthalpy_kcal_per_mol": 96.0}
{"bond": "C-H", "radicals_formed": "OB(O)C1[CH]CCC1 + [H] (hydrogen atom)", "bond_dissociation_enthalpy_kcal_per_mol": 94.9}
{"bond": "C-H", "radicals_formed": "OB(O)[C]1CCCC1 + [H] (hydrogen atom)", "bond_dissociation_enthalpy_kcal_per_mol": 87.6}